**Enthalpies of homolysis (computed, isolated molecules, 298.15 K, ±0.02 eV)**

CSCNC(=O)OCC(F)(F)F

bond: radicals formed, enthalpy of homolysis (eV)
C-S: C[S] + [CH2]NC(=O)OCC(F)(F)F, 2.972
C-S: [CH3] + O=C(NC[S])OCC(F)(F)F, 3.282
C-O: CSCNC([O])=O + [CH2]C(F)(F)F, 3.852
C-N: [CH2]SC + [NH]C(=O)OCC(F)(F)F, 3.954
C-H: CS[CH]NC(=O)OCC(F)(F)F + [H], 4.024
C-H: [CH2]SCNC(=O)OCC(F)(F)F + [H], 4.121
C-C: [CH2]OC(=O)NCSC + F[C](F)F, 4.201
C-H: CSCNC(=O)O[CH]C(F)(F)F + [H], 4.332
C-O: CSCN[C]=O + [O]CC(F)(F)F, 4.333
C-N: CSC[NH] + O=[C]OCC(F)(F)F, 4.518
N-H: CSC[N]C(=O)OCC(F)(F)F + [H], 4.718
C-F: CSCNC(=O)OC[C](F)F + [F], 5.527

CSCNC(=O)OCC=O

C-S: C[S] + [CH2]NC(=O)OCC=O, 3.003
C-S: [CH3] + O=CCOC(=O)NC[S], 3.312
C-O: CSCNC([O])=O + [CH2]C=O, 3.541
C-C: [CH2]OC(=O)NCSC + [CH]=O, 3.559
C-H: CSCNC(=O)O[CH]C=O + [H], 3.857
C-H: CSCNC(=O)OC[C]=O + [H], 3.896
C-N: [CH2]SC + [NH]C(=O)OCC=O, 3.947
C-H: CS[CH]NC(=O)OCC=O + [H], 4.051
C-H: [CH2]SCNC(=O)OCC=O + [H], 4.147
C-O: CSCN[C]=O + [O]CC=O, 4.365
C-N: CSC[NH] + O=[C]OCC=O, 4.551
N-H: CSC[N]C(=O)OCC=O + [H], 4.696

CSCNC(=O)OCCN

C-S: C[S] + [CH2]NC(=O)OCCN, 2.946
C-S: [CH3] + NCCOC(=O)NC[S], 3.247
C-C: [CH2]OC(=O)NCSC + [CH2]N, 3.588
C-N: [CH2]COC(=O)NCSC + [NH2], 3.770
C-H: CSCNC(=O)OC[CH]N + [H], 3.838
C-N: [CH2]SC + [NH]C(=O)OCCN, 3.875
C-O: CSCNC([O])=O + [CH2]CN, 3.933
C-H: CS[CH]NC(=O)OCCN + [H], 4.001
C-H: [CH2]SCNC(=O)OCCN + [H], 4.096
C-H: CSCNC(=O)O[CH]CN + [H], 4.255
C-O: CSCN[C]=O + NCC[O], 4.305
N-H: CSCNC(=O)OCC[NH] + [H], 4.361
C-N: CSC[NH] + NCCO[C]=O, 4.400
N-H: CSC[N]C(=O)OCCN + [H], 4.638